# Computed conformers (gas phase, atoms numbered as in the SMILES, hydrogens last, ±0.4 kJ/mol)

## CC(=O)C(=O)Cc1ccc(C)cc1

conformer	shape	ΔE (kJ/mol)
1	C1-C2-C4-O5 14°; C2-C4-C6-C7 78°; C4-C6-C7-C8 -97°	0.0
2	C1-C2-C4-O5 -14°; C2-C4-C6-C7 -78°; C4-C6-C7-C8 99°	0.1
3	C1-C2-C4-O5 18°; C2-C4-C6-C7 75°; C4-C6-C7-C8 78°	0.1
4	C1-C2-C4-O5 -1°; C2-C4-C6-C7 -173°; C4-C6-C7-C8 -76°	5.6

## CC(=O)N[C@@H](O)c1cccc(Oc2ccccc2)c1

conformer	shape	ΔE (kJ/mol)
1	C1-C2-N4-C5 -177°; C2-N4-C5-O6 59°; N4-C5-O6-H25 -61°; N4-C5-C7-C8 74°; C10-C11-O12-C13 158°; hydrogen bond O6-H···O3 2.12 Å	0.0
2	C1-C2-N4-C5 -176°; C2-N4-C5-O6 61°; N4-C5-O6-H25 -64°; N4-C5-C7-C8 -132°; C10-C11-O12-C13 147°; hydrogen bond O6-H···O3 2.18 Å	0.7
3	C1-C2-N4-C5 -175°; C2-N4-C5-O6 59°; N4-C5-O6-H25 -63°; N4-C5-C7-C8 62°; C10-C11-O12-C13 -31°; hydrogen bond O6-H···O3 2.15 Å	1.2
4	C1-C2-N4-C5 -180°; C2-N4-C5-O6 -57°; N4-C5-O6-H25 63°; N4-C5-C7-C8 -163°; C10-C11-O12-C13 141°; hydrogen bond O6-H···O3 2.13 Å	4.2
5	C1-C2-N4-C5 175°; C2-N4-C5-O6 -55°; N4-C5-O6-H25 60°; N4-C5-C7-C8 42°; C10-C11-O12-C13 -131°; hydrogen bond O6-H···O3 2.09 Å	9.3

## CSCOCOCN

conformer	shape	ΔE (kJ/mol)
1	C1-S2-C3-O4 66°; S2-C3-O4-C5 74°; C3-O4-C5-O6 68°; O4-C5-O6-C7 70°; C5-O6-C7-N8 -85°	0.0
2	C1-S2-C3-O4 -66°; S2-C3-O4-C5 -166°; C3-O4-C5-O6 69°; O4-C5-O6-C7 66°; C5-O6-C7-N8 -88°	5.0
3	C1-S2-C3-O4 -69°; S2-C3-O4-C5 -172°; C3-O4-C5-O6 -68°; O4-C5-O6-C7 -71°; C5-O6-C7-N8 84°	8.9
4	C1-S2-C3-O4 -66°; S2-C3-O4-C5 -179°; C3-O4-C5-O6 67°; O4-C5-O6-C7 69°; C5-O6-C7-N8 176°	9.1
5	C1-S2-C3-O4 70°; S2-C3-O4-C5 -179°; C3-O4-C5-O6 67°; O4-C5-O6-C7 67°; C5-O6-C7-N8 172°	10.2

19
CSCOCOCN conformer 1, 0.0 kJ/mol
C -1.185 1.040 -2.977
S -0.489 -0.550 -2.493
C 0.491 0.011 -1.090
O -0.271 0.498 -0.005
C -0.914 -0.527 0.724
O -0.029 -1.348 1.417
C 0.607 -0.710 2.530
N 1.786 0.044 2.239
H -1.881 0.854 -3.791
H -1.719 1.486 -2.142
H -0.402 1.712 -3.322
H 1.108 -0.836 -0.788
H 1.128 0.835 -1.405
H -1.583 -0.003 1.408
H -1.473 -1.174 0.048
H -0.120 -0.052 3.011
H 0.864 -1.519 3.208
H 1.583 0.787 1.586
H 2.502 -0.546 1.840

19
CSCOCOCN conformer 2, 5.0 kJ/mol
C 1.793 2.260 1.464
S 2.096 0.541 1.021
C 1.080 0.450 -0.441
O -0.288 0.611 -0.106
C -1.136 0.240 -1.169
O -1.125 -1.126 -1.429
C -1.670 -1.916 -0.360
N -0.755 -2.314 0.660
H 0.746 2.414 1.705
H 2.403 2.474 2.338
H 2.093 2.919 0.652
H 1.377 1.225 -1.154
H 1.259 -0.532 -0.880
H -2.129 0.576 -0.866
H -0.829 0.729 -2.096
H -2.487 -1.354 0.096
H -2.068 -2.803 -0.845
H -0.349 -1.513 1.124
H -0.011 -2.882 0.284

19
CSCOCOCN conformer 3, 8.9 kJ/mol
C 2.157 1.069 -1.352
S 0.861 0.825 -2.578
C -0.495 0.445 -1.484
O -0.304 -0.814 -0.863
C -1.434 -1.223 -0.129
O -1.690 -0.450 1.001
C -0.743 -0.633 2.058
N 0.454 0.144 1.974
H 3.043 1.399 -1.887
H 1.870 1.840 -0.638
H 2.381 0.139 -0.836
H -0.594 1.228 -0.730
H -1.398 0.433 -2.102
H -2.330 -1.155 -0.749
H -1.229 -2.260 0.145
H -1.278 -0.363 2.964
H -0.472 -1.690 2.099
H 0.245 1.133 1.983
H 0.957 -0.068 1.125

19
CSCOCOCN conformer 4, 9.1 kJ/mol
C 0.860 1.122 3.289
S 1.648 1.451 1.703
C 0.253 1.158 0.635
O -0.126 -0.207 0.677
C -1.208 -0.480 -0.176
O -0.892 -0.339 -1.525
C 0.018 -1.350 -1.986
N 0.245 -1.243 -3.385
H 0.036 1.813 3.458
H 1.615 1.273 4.056
H 0.506 0.096 3.328
H 0.562 1.450 -0.370
H -0.593 1.783 0.941
H -1.500 -1.506 0.057
H -2.035 0.209 0.014
H 0.963 -1.252 -1.454
H -0.417 -2.327 -1.758
H -0.627 -1.285 -3.893
H 0.694 -0.367 -3.611

## O=CC[C@@H](Cc1ccc(F)cc1)[N+](=O)[O-]

conformer	shape	ΔE (kJ/mol)
1	O1-C2-C3-C4 2°; C2-C3-C4-C5 70°; C3-C4-C5-C6 54°; C4-C5-C6-C7 80°; C3-C4-N13-O14 171°	0.0
2	O1-C2-C3-C4 3°; C2-C3-C4-C5 74°; C3-C4-C5-C6 -177°; C4-C5-C6-C7 84°; C3-C4-N13-O14 109°	0.2
3	O1-C2-C3-C4 -13°; C2-C3-C4-C5 171°; C3-C4-C5-C6 58°; C4-C5-C6-C7 83°; C3-C4-N13-O14 171°	0.5
4	O1-C2-C3-C4 -7°; C2-C3-C4-C5 175°; C3-C4-C5-C6 -66°; C4-C5-C6-C7 106°; C3-C4-N13-O14 159°	0.7

## O=C1C[C@@H](Cl)CN1CO

conformer	shape	ΔE (kJ/mol)
1	C6-N7-C8-O9 -85°; N7-C8-O9-H17 -73°	0.0
2	C6-N7-C8-O9 67°; N7-C8-O9-H17 69°	2.9
3	C6-N7-C8-O9 -100°; N7-C8-O9-H17 -69°	4.5
4	C6-N7-C8-O9 -63°; N7-C8-O9-H17 -168°	10.8
5	C6-N7-C8-O9 62°; N7-C8-O9-H17 163°	12.3

17
O=C1C[C@@H](Cl)CN1CO conformer 1, 0.0 kJ/mol
O 0.769 1.968 0.829
C 0.188 1.114 0.190
C -1.089 1.274 -0.614
C -1.233 -0.053 -1.346
Cl -0.459 0.043 -2.958
C -0.469 -1.038 -0.461
N 0.556 -0.199 0.128
C 1.580 -0.684 1.013
O 1.155 -0.753 2.352
H -1.051 2.139 -1.268
H -1.908 1.410 0.094
H -2.259 -0.355 -1.521
H -0.034 -1.853 -1.034
H -1.135 -1.451 0.303
H 2.439 -0.023 0.910
H 1.849 -1.692 0.712
H 1.102 0.152 2.671

17
O=C1C[C@@H](Cl)CN1CO conformer 2, 2.9 kJ/mol
O 0.655 2.277 0.083
C 0.021 1.256 -0.077
C -1.132 1.030 -1.040
C -1.175 -0.482 -1.192
Cl -0.064 -0.983 -2.506
C -0.647 -0.997 0.148
N 0.206 0.083 0.603
C 1.278 -0.112 1.536
O 2.316 -0.900 1.004
H -0.983 1.565 -1.971
H -2.049 1.391 -0.568
H -2.149 -0.883 -1.446
H -0.083 -1.920 0.039
H -1.478 -1.162 0.842
H 0.914 -0.653 2.406
H 1.621 0.880 1.826
H 2.747 -0.391 0.313

17
O=C1C[C@@H](Cl)CN1CO conformer 3, 4.5 kJ/mol
O 0.233 2.169 0.665
C -0.212 1.111 0.263
C -1.652 0.630 0.294
C -1.484 -0.881 0.238
Cl -2.875 -1.738 -0.462
C -0.207 -1.092 -0.580
N 0.537 0.123 -0.297
C 1.968 0.271 -0.388
O 2.596 0.187 0.865
H -2.175 0.988 1.174
H -2.165 0.997 -0.596
H -1.351 -1.283 1.238
H -0.441 -1.184 -1.642
H 0.343 -1.975 -0.259
H 2.178 1.230 -0.862
H 2.362 -0.536 -0.998
H 2.345 0.981 1.348

17
O=C1C[C@@H](Cl)CN1CO conformer 4, 10.8 kJ/mol
O 0.161 -2.349 -0.365
C 0.372 -1.211 -0.012
C 1.404 -0.742 0.998
C 1.457 0.767 0.809
Cl 2.713 1.193 -0.396
C 0.074 1.111 0.261
N -0.298 -0.096 -0.449
C -1.486 -0.186 -1.224
O -2.597 -0.026 -0.353
H 2.357 -1.241 0.859
H 1.023 -0.985 1.992
H 1.702 1.320 1.708
H -0.620 1.316 1.081
H 0.097 1.970 -0.406
H -1.484 -1.166 -1.698
H -1.483 0.604 -1.978
H -3.391 -0.278 -0.827

## CC/N=C/CC(C)=O

conformer	shape	ΔE (kJ/mol)
1	C1-C2-N3-C4 -120°; N3-C4-C5-C6 -103°; C4-C5-C6-C7 87°	0.0
2	C1-C2-N3-C4 117°; N3-C4-C5-C6 124°; C4-C5-C6-C7 -171°	0.3
3	C1-C2-N3-C4 119°; N3-C4-C5-C6 -102°; C4-C5-C6-C7 87°	0.4
4	C1-C2-N3-C4 -118°; N3-C4-C5-C6 128°; C4-C5-C6-C7 -165°	0.7

19
CC/N=C/CC(C)=O conformer 1, 0.0 kJ/mol
C -1.258 -2.392 0.694
C -0.062 -2.234 -0.228
N 0.638 -0.995 0.073
C 0.729 -0.143 -0.860
C 1.380 1.192 -0.642
C 0.277 2.231 -0.501
C -0.269 2.426 0.885
O -0.150 2.824 -1.466
H -1.976 -1.589 0.532
H -1.758 -3.341 0.513
H -0.939 -2.359 1.734
H 0.638 -3.052 -0.061
H -0.380 -2.269 -1.277
H 0.301 -0.321 -1.853
H 1.984 1.143 0.262
H 1.989 1.461 -1.502
H 0.474 2.956 1.483
H -0.432 1.459 1.362
H -1.187 3.003 0.852

19
CC/N=C/CC(C)=O conformer 2, 0.3 kJ/mol
C -1.884 -2.635 -0.259
C -1.461 -1.628 -1.315
N -1.164 -0.350 -0.687
C 0.027 0.072 -0.781
C 0.434 1.361 -0.145
C 1.600 1.203 0.812
C 1.938 2.411 1.644
O 2.219 0.166 0.899
H -2.165 -3.579 -0.723
H -2.733 -2.256 0.306
H -1.067 -2.821 0.436
H -0.602 -2.006 -1.882
H -2.282 -1.465 -2.015
H 0.802 -0.487 -1.313
H 0.744 2.081 -0.910
H -0.418 1.799 0.375
H 2.002 3.302 1.020
H 1.137 2.581 2.365
H 2.873 2.250 2.171

19
CC/N=C/CC(C)=O conformer 3, 0.4 kJ/mol
C 1.459 -1.788 2.255
C 0.208 -1.500 1.443
N 0.386 -0.279 0.674
C 0.312 -0.372 -0.588
C 0.457 0.833 -1.471
C -0.932 1.250 -1.932
C -1.678 2.176 -1.012
O -1.404 0.823 -2.962
H 1.314 -2.668 2.880
H 1.698 -0.941 2.894
H 2.308 -1.969 1.597
H -0.035 -2.351 0.796
H -0.635 -1.340 2.116
H 0.095 -1.323 -1.088
H 0.930 1.628 -0.899
H 1.045 0.586 -2.353
H -1.588 1.829 0.017
H -1.218 3.164 -1.059
H -2.720 2.244 -1.309

19
CC/N=C/CC(C)=O conformer 4, 0.7 kJ/mol
C -2.641 -0.264 -2.280
C -1.370 0.514 -1.983
N -0.527 -0.242 -1.072
C -0.287 0.282 0.057
C 0.555 -0.432 1.064
C 1.695 0.417 1.596
C 2.782 -0.323 2.328
O 1.722 1.618 1.443
H -2.397 -1.249 -2.675
H -3.228 -0.397 -1.372
H -3.251 0.264 -3.010
H -0.807 0.656 -2.906
H -1.612 1.504 -1.580
H -0.670 1.267 0.337
H 0.937 -1.359 0.636
H -0.053 -0.709 1.932
H 2.357 -1.034 3.036
H 3.365 -0.895 1.606
H 3.430 0.381 2.840